**Geometry and vibrations (computed, gas phase, Å, at the energy minimum)**

**c1cc(CN[C@@]23CCCC[C@H]2CCC3)c2cnnnc2c1, C17H22N4**

Harmonic vibrations (cm^-1): 15, 36, 47, 93, 117, 130, 169, 177, 191, 203, 247, 258, 295, 327, 357, 362, 404, 436, 447, 452, 460, 488, 514, 529, 535, 575, 600, 620, 650, 685, 735, 751, 765, 782, 797, 823, 829, 848, 855, 865, 884, 889, 917, 925, 936, 940, 949, 954, 981, 1004, 1012, 1022, 1027, 1074, 1080, 1084, 1096, 1101, 1113, 1129, 1137, 1165, 1171, 1177, 1205, 1211, 1233, 1235, 1253, 1272, 1276, 1281, 1292, 1297, 1304, 1315, 1328, 1337, 1356, 1367, 1369, 1374, 1379, 1383, 1385, 1410, 1425, 1481, 1483, 1487, 1492, 1493, 1494, 1497, 1506, 1517, 1523, 1527, 1581, 1639, 1658, 2982, 2989, 3013, 3019, 3024, 3029, 3045, 3055, 3059, 3069, 3070, 3071, 3075, 3080, 3088, 3101, 3118, 3175, 3197, 3198, 3216, 3531
Zero-point energy: 233.2 kcal/mol
Entropy at 298.15 K (vibrations below 60 cm^-1 counted as 60): 548.4 J/(mol K)
Rotational constants (GHz): 0.549, 0.209, 0.173

43
C17H22N4
C -0.3009 3.7779 2.5023
C -0.5477 3.0812 1.2953
C -0.8744 1.7460 1.2846
C -1.1068 1.0065 -0.0036
N -0.0977 -0.0331 -0.1576
C -0.2063 -0.8692 -1.3656
C -0.2897 -0.0620 -2.6604
C 0.9894 0.7551 -2.8557
C 2.2415 -0.1255 -2.8371
C 2.3265 -1.0081 -1.5881
C 1.0291 -1.7803 -1.4271
C 0.8485 -2.7138 -0.2355
C -0.6797 -2.9524 -0.1861
C -1.3117 -1.8993 -1.1298
C -0.9591 1.0762 2.5345
C -1.2929 -0.2846 2.7119
N -1.3673 -0.8537 3.8891
N -1.1024 -0.1128 5.0110
N -0.7930 1.1321 4.9410
C -0.7145 1.7650 3.7263
C -0.3781 3.1359 3.7098
H -0.0465 4.8275 2.4619
H -0.4770 3.6140 0.3556
H -1.1206 1.7373 -0.8217
H -2.0916 0.5337 0.0116
H 0.8143 0.4028 -0.1188
H -0.4048 -0.7609 -3.4934
H -1.1683 0.5863 -2.6746
H 0.9404 1.3019 -3.7984
H 1.0637 1.5112 -2.0673
H 2.2221 -0.7753 -3.7171
H 3.1338 0.4956 -2.9249
H 3.1681 -1.6979 -1.6734
H 2.5279 -0.3990 -0.7013
H 0.8955 -2.3766 -2.3388
H 1.1905 -2.2296 0.6784
H 1.4098 -3.6399 -0.3529
H -1.0548 -2.8555 0.8309
H -0.9319 -3.9585 -0.5179
H -1.5794 -2.3519 -2.0863
H -2.2214 -1.4600 -0.7205
H -1.4906 -0.9225 1.8612
H -0.1917 3.6363 4.6486

**C[S@@](=O)C(=O)CC(=O)c1ccc(C#N)cc1, C11H9NO3S**

Harmonic vibrations (cm^-1): 32, 42, 58, 85, 98, 107, 142, 184, 196, 202, 220, 263, 279, 329, 375, 380, 405, 408, 455, 520, 542, 556, 576, 594, 644, 652, 690, 737, 782, 825, 852, 866, 910, 960, 979, 987, 996, 1018, 1042, 1067, 1104, 1132, 1198, 1206, 1222, 1242, 1316, 1328, 1331, 1344, 1431, 1442, 1457, 1472, 1543, 1608, 1657, 1734, 1804, 2282, 3052, 3078, 3143, 3162, 3173, 3204, 3206, 3217, 3221
Zero-point energy: 112.0 kcal/mol
Entropy at 298.15 K (vibrations below 60 cm^-1 counted as 60): 525.6 J/(mol K)
Rotational constants (GHz): 1.316, 0.222, 0.212

25
C11H9NO3S
C 2.5899 2.8482 1.0057
S 2.9861 1.1091 0.7701
O 1.8957 0.2853 1.3610
C 2.6457 1.1318 -1.0554
O 3.3045 1.8026 -1.7930
C 1.5308 0.1865 -1.4241
C 0.2290 0.6725 -0.8023
O -0.0051 1.8631 -0.7835
C -0.7784 -0.3213 -0.3374
C -0.4186 -1.5609 0.1892
C -1.3986 -2.4433 0.6182
C -2.7441 -2.0907 0.5036
C -3.7593 -3.0110 0.9293
N -4.5788 -3.7554 1.2690
C -3.1099 -0.8477 -0.0185
C -2.1247 0.0359 -0.4262
H 3.2497 3.4243 0.3598
H 1.5453 3.0081 0.7523
H 2.7852 3.0728 2.0505
H 1.4174 0.2064 -2.5079
H 1.7835 -0.8222 -1.1056
H 0.6221 -1.8185 0.3167
H -1.1302 -3.3981 1.0452
H -4.1546 -0.5860 -0.0971
H -2.3824 1.0085 -0.8195

**O[C@@H](n1nccc1/N=C/c1c(Cl)ncc2nsnc12)C(F)(F)F, C11H6ClF3N6OS**

Harmonic vibrations (cm^-1): 19, 31, 42, 57, 64, 82, 95, 134, 160, 176, 193, 221, 233, 248, 284, 305, 315, 352, 363, 375, 397, 455, 498, 519, 523, 541, 557, 581, 594, 632, 648, 656, 665, 699, 711, 730, 774, 787, 805, 810, 843, 870, 885, 897, 897, 939, 941, 976, 985, 1066, 1120, 1145, 1153, 1157, 1194, 1231, 1240, 1272, 1273, 1304, 1337, 1344, 1361, 1375, 1387, 1410, 1430, 1440, 1454, 1473, 1504, 1542, 1567, 1602, 1660, 3119, 3128, 3193, 3255, 3272, 3604
Zero-point energy: 113.2 kcal/mol
Entropy at 298.15 K (vibrations below 60 cm^-1 counted as 60): 595.0 J/(mol K)
Rotational constants (GHz): 0.327, 0.165, 0.122

29
C11H6ClF3N6OS
O -1.2513 -1.9231 -1.3120
C -1.6391 -2.3618 -0.0654
N -0.5520 -2.4299 0.8957
N -0.4650 -3.4802 1.7251
C 0.5793 -3.2088 2.5070
C 1.1691 -1.9765 2.1922
C 0.4049 -1.4913 1.1432
N 0.4318 -0.3837 0.3235
C 1.1707 0.6197 0.6142
C 1.2079 1.7740 -0.2717
C 1.9550 2.9052 0.0080
Cl 2.9085 2.9786 1.4484
N 2.0391 4.0293 -0.7433
C 1.3623 4.0984 -1.8591
C 0.5524 3.0182 -2.2916
N -0.1792 2.9737 -3.4179
S -0.8856 1.5355 -3.4149
N -0.3308 0.9048 -2.0417
C 0.4701 1.8396 -1.4969
C -2.7840 -1.5022 0.4905
F -3.1358 -1.9013 1.7106
F -2.4521 -0.2109 0.5616
F -3.8498 -1.6045 -0.3012
H -0.8291 -1.0502 -1.2240
H -2.0211 -3.3769 -0.1459
H 0.8728 -3.9191 3.2601
H 2.0364 -1.5226 2.6366
H 1.7780 0.6624 1.5155
H 1.4366 5.0036 -2.4466

**O[C@@H](n1nccc1/N=C\c1c(Cl)ncc2nsnc12)C(F)(F)F, C11H6ClF3N6OS**

Harmonic vibrations (cm^-1): 17, 28, 33, 46, 58, 76, 93, 113, 143, 178, 216, 226, 233, 246, 267, 294, 336, 346, 361, 391, 430, 441, 470, 514, 532, 538, 556, 563, 585, 599, 632, 656, 669, 703, 713, 730, 756, 788, 798, 829, 845, 872, 879, 892, 896, 927, 944, 946, 984, 1062, 1098, 1112, 1145, 1149, 1200, 1229, 1238, 1273, 1284, 1310, 1333, 1338, 1377, 1385, 1400, 1408, 1426, 1441, 1458, 1474, 1505, 1548, 1561, 1604, 1679, 3124, 3143, 3193, 3254, 3273, 3748
Zero-point energy: 113.2 kcal/mol
Entropy at 298.15 K (vibrations below 60 cm^-1 counted as 60): 597.4 J/(mol K)
Rotational constants (GHz): 0.380, 0.158, 0.134

29
C11H6ClF3N6OS
O 1.9629 -1.1885 -3.7121
C 1.0484 -0.5037 -2.9361
N 1.2244 -0.8145 -1.5352
N 2.4714 -0.9665 -1.0585
C 2.3040 -1.2821 0.2231
C 0.9487 -1.3142 0.5836
C 0.2724 -0.9940 -0.5827
N -1.0568 -0.9397 -0.9704
C -1.9787 -0.6012 -0.1535
C -1.8226 -0.0845 1.2236
C -2.5182 -0.6031 2.2918
Cl -3.5601 -1.9545 2.0302
N -2.4623 -0.1790 3.5792
C -1.6869 0.8318 3.8778
C -0.9211 1.4874 2.8807
N -0.1046 2.5438 3.0475
S 0.4704 2.8732 1.5859
N -0.2452 1.7505 0.6871
C -0.9966 1.0300 1.5366
C 1.1708 1.0070 -3.1682
F 0.3002 1.6721 -2.4086
F 0.9075 1.2919 -4.4417
F 2.3925 1.4556 -2.8883
H 2.8072 -1.1514 -3.2437
H 0.0364 -0.7917 -3.2141
H 3.1658 -1.4804 0.8364
H 0.5201 -1.5666 1.5364
H -2.9986 -0.6861 -0.5154
H -1.6513 1.1584 4.9086

**Cc1cccc(OCCC(F)(F)F)c1F, C10H10F4O**

Harmonic vibrations (cm^-1): 25, 34, 66, 93, 98, 142, 157, 159, 233, 239, 277, 304, 333, 367, 436, 496, 535, 540, 544, 562, 570, 587, 667, 735, 736, 774, 826, 835, 865, 882, 952, 974, 1031, 1034, 1066, 1103, 1112, 1129, 1192, 1198, 1204, 1244, 1278, 1284, 1290, 1316, 1341, 1347, 1386, 1423, 1455, 1488, 1491, 1491, 1514, 1534, 1545, 1636, 1671, 3030, 3048, 3080, 3090, 3115, 3138, 3149, 3187, 3204, 3223
Zero-point energy: 117.4 kcal/mol
Entropy at 298.15 K (vibrations below 60 cm^-1 counted as 60): 500.4 J/(mol K)
Rotational constants (GHz): 1.588, 0.225, 0.204

25
C10H10F4O
C 0.2424 -1.1204 4.0607
C 0.3461 -1.2501 2.5700
C 0.7691 -2.4248 1.9434
C 0.8463 -2.5013 0.5622
C 0.5040 -1.4099 -0.2341
C 0.0804 -0.2302 0.3675
O -0.2832 0.9034 -0.2866
C -0.2337 0.8608 -1.7006
C -0.7012 2.2222 -2.1698
C -0.6865 2.3359 -3.6673
F -1.1237 3.5320 -4.0692
F 0.5462 2.1738 -4.1683
F -1.4669 1.4120 -4.2460
C 0.0130 -0.1805 1.7603
F -0.3972 0.9637 2.3304
H -0.7745 -0.8703 4.3600
H 0.8911 -0.3273 4.4302
H 0.5262 -2.0534 4.5415
H 1.0353 -3.2777 2.5519
H 1.1747 -3.4152 0.0891
H 0.5688 -1.4873 -1.3081
H 0.7855 0.6617 -2.0392
H -0.8891 0.0741 -2.0799
H -0.0554 3.0005 -1.7686
H -1.7176 2.4082 -1.8297